# Proton affinities, calculated (gas phase, 298.15 K, ±0.5 kcal/mol)

## CC(=O)Nc1cnc(CO)nc1

{"ion_formed": "CC(=O)Nc1cnc(CO)[nH+]c1", "atom": "N", "proton_affinity_kcal_per_mol": 225.7}
{"ion_formed": "CC(=[OH+])Nc1cnc(CO)nc1", "atom": "O", "proton_affinity_kcal_per_mol": 202.2}

## Cc1cnc(N)nc1

{"ion_formed": "Cc1cnc(N)[nH+]c1", "atom": "N", "proton_affinity_kcal_per_mol": 222.2}
{"ion_formed": "Cc1cnc([NH3+])nc1", "atom": "N", "proton_affinity_kcal_per_mol": 207.2}

## CNCOC1(N)CN1

{"ion_formed": "C[NH2+]COC1(N)CN1", "atom": "N", "proton_affinity_kcal_per_mol": 230.7}
{"ion_formed": "CNCOC1(N)C[NH2+]1", "atom": "N", "proton_affinity_kcal_per_mol": 228.9}
{"ion_formed": "CNCOC1([NH3+])CN1", "atom": "N", "proton_affinity_kcal_per_mol": 224.3}